Calculated conformers (gas phase, atoms numbered as in the SMILES, hydrogens last, machine-learned potential, ±0.4 kJ/mol):

CO[C@@H]1CC[C@H](N(C)C)[C@@H](C(F)(F)F)C1

conformer  shape                                                                                                               energy above the lowest (kJ/mol)
1          C1-O2-C3-C4 -74°; C5-C6-N7-C8 -55°; C6-C10-C11-F12 46°; O2 on C3 axial; N7 on C6 equatorial; C11 on C10 equatorial  0.0
2          C1-O2-C3-C4 -72°; C5-C6-N7-C8 145°; C6-C10-C11-F12 50°; O2 on C3 axial; N7 on C6 equatorial; C11 on C10 equatorial  7.7
3          C1-O2-C3-C4 -164°; C5-C6-N7-C8 163°; C6-C10-C11-F12 -54°; O2 on C3 equatorial; N7 on C6 axial; C11 on C10 axial     7.9
4          C1-O2-C3-C4 -80°; C5-C6-N7-C8 46°; C6-C10-C11-F12 -58°                                                              17.7
5          C1-O2-C3-C4 -171°; C5-C6-N7-C8 163°; C6-C10-C11-F12 -176°                                                           18.3

CO[C@@H]1CC[C@H](N(C)C)[C@H](C(F)(F)F)C1

conformer  shape                                                                                                                 energy above the lowest (kJ/mol)
1          C1-O2-C3-C4 -166°; C5-C6-N7-C8 -48°; C6-C10-C11-F12 -78°; O2 on C3 equatorial; N7 on C6 axial; C11 on C10 equatorial  0.0
2          C1-O2-C3-C4 -71°; C5-C6-N7-C8 41°; C6-C10-C11-F12 156°; O2 on C3 equatorial; N7 on C6 axial; C11 on C10 equatorial    1.1
3          C1-O2-C3-C4 -162°; C5-C6-N7-C8 44°; C6-C10-C11-F12 -39°; O2 on C3 axial; N7 on C6 equatorial; C11 on C10 axial        1.2
4          C1-O2-C3-C4 -166°; C5-C6-N7-C8 -38°; C6-C10-C11-F12 -49°; O2 on C3 axial; N7 on C6 equatorial; C11 on C10 axial       7.1
5          C1-O2-C3-C4 -165°; C5-C6-N7-C8 146°; C6-C10-C11-F12 166°; O2 on C3 equatorial; N7 on C6 axial; C11 on C10 equatorial  7.9

CO[C@@H]1CC[C@@H](N(C)C)C[C@H]1N

conformer  shape                                                                                                                       energy above the lowest (kJ/mol)
1          C1-O2-C3-C4 -79°; C5-C6-N7-C8 72°; C10-C11-N12-H31 178°; O2 on C3 equatorial; N7 on C6 equatorial; N12 on C11 equatorial    0.0
2          C1-O2-C3-C4 -81°; C5-C6-N7-C8 -62°; C10-C11-N12-H31 179°; O2 on C3 equatorial; N7 on C6 equatorial; N12 on C11 equatorial   0.7
3          C1-O2-C3-C4 55°; C5-C6-N7-C8 178°; C10-C11-N12-H31 54°; O2 on C3 equatorial; N7 on C6 equatorial; N12 on C11 equatorial     10.7
4          C1-O2-C3-C4 -148°; C5-C6-N7-C8 180°; C10-C11-N12-H31 -64°; O2 on C3 equatorial; N7 on C6 equatorial; N12 on C11 equatorial  12.9